Calculated tautomeric equilibria (gas phase, 298.15 K, ±0.5 kcal/mol):

| tautomer A | tautomer B | ΔH (A to B) (kcal/mol) | ΔG (A to B) (kcal/mol) |
| --- | --- | --- | --- |
| COCOC(O)=C[N+](=O)[O-] | COCOC(=O)C[N+](=O)[O-] | -10.4 | -11.6 |
| COCOC(O)=C=[N+]([O-])O | COCOC(=O)C[N+](=O)[O-] | -58.7 | -58.6 |
| COCOC(=O)C=[N+]([O-])O | COCOC(=O)C[N+](=O)[O-] | -5.6 | -6.7 |